**Calculated conformers (isolated molecules, atoms numbered as in the SMILES, hydrogens last, ±0.4 kJ/mol)**

CC(=O)NCC(=O)c1ccc([C@H](O)C#C[C@]23CC[C@H]2CCN3)s1:

conformer	shape	ΔE (kJ/mol)
1	C1-C2-N4-C5 -177°; C2-N4-C5-C6 177°; N4-C5-C6-O7 -1°; C5-C6-C8-C9 0°; C10-C11-C12-O13 -76°	0.00
2	C1-C2-N4-C5 -178°; C2-N4-C5-C6 178°; N4-C5-C6-O7 0°; C5-C6-C8-C9 0°; C10-C11-C12-O13 140°	1.97
3	C1-C2-N4-C5 179°; C2-N4-C5-C6 115°; N4-C5-C6-O7 104°; C5-C6-C8-C9 -6°; C10-C11-C12-O13 -75°	5.13
4	C1-C2-N4-C5 179°; C2-N4-C5-C6 -180°; N4-C5-C6-O7 0°; C5-C6-C8-C9 0°; C10-C11-C12-O13 100°	5.94
5	C1-C2-N4-C5 177°; C2-N4-C5-C6 -173°; N4-C5-C6-O7 2°; C5-C6-C8-C9 -176°; C10-C11-C12-O13 -120°	6.70

CC(=O)NCC(=O)c1ccc([C@H](O)C#C[C@]23CC[C@@H]2CCN3)s1:

conformer	shape	ΔE (kJ/mol)
1	C1-C2-N4-C5 -178°; C2-N4-C5-C6 175°; N4-C5-C6-O7 0°; C5-C6-C8-C9 0°; C10-C11-C12-O13 -34°	0.00
2	C1-C2-N4-C5 179°; C2-N4-C5-C6 -179°; N4-C5-C6-O7 0°; C5-C6-C8-C9 1°; C10-C11-C12-O13 139°	0.74
3	C1-C2-N4-C5 -178°; C2-N4-C5-C6 175°; N4-C5-C6-O7 1°; C5-C6-C8-C9 0°; C10-C11-C12-O13 -76°	2.80
4	C1-C2-N4-C5 179°; C2-N4-C5-C6 -178°; N4-C5-C6-O7 -1°; C5-C6-C8-C9 0°; C10-C11-C12-O13 132°	8.45
5	C1-C2-N4-C5 178°; C2-N4-C5-C6 -177°; N4-C5-C6-O7 -1°; C5-C6-C8-C9 0°; C10-C11-C12-O13 62°	8.91

CC(=O)NCC(=O)c1ccc([C@H](O)C#C[C@@]23CC[C@@H]2CCN3)s1:

conformer	shape	ΔE (kJ/mol)
1	C1-C2-N4-C5 -177°; C2-N4-C5-C6 173°; N4-C5-C6-O7 0°; C5-C6-C8-C9 178°; C10-C11-C12-O13 -49°	0.00
2	C1-C2-N4-C5 -180°; C2-N4-C5-C6 -177°; N4-C5-C6-O7 -1°; C5-C6-C8-C9 1°; C10-C11-C12-O13 142°	0.40
3	C1-C2-N4-C5 179°; C2-N4-C5-C6 -178°; N4-C5-C6-O7 0°; C5-C6-C8-C9 -1°; C10-C11-C12-O13 -30°	0.45
4	C1-C2-N4-C5 -180°; C2-N4-C5-C6 180°; N4-C5-C6-O7 0°; C5-C6-C8-C9 0°; C10-C11-C12-O13 -115°	4.77
5	C1-C2-N4-C5 -178°; C2-N4-C5-C6 178°; N4-C5-C6-O7 0°; C5-C6-C8-C9 0°; C10-C11-C12-O13 -120°	4.94

CC(=O)NCC(=O)c1nnsn1:

conformer	shape	ΔE (kJ/mol)
1	C1-C2-N4-C5 -180°; C2-N4-C5-C6 179°; N4-C5-C6-O7 1°; C5-C6-C8-N9 -1°	0.00
2	C1-C2-N4-C5 -179°; C2-N4-C5-C6 177°; N4-C5-C6-O7 0°; C5-C6-C8-N9 178°	0.64
3	C1-C2-N4-C5 169°; C2-N4-C5-C6 -77°; N4-C5-C6-O7 -8°; C5-C6-C8-N9 3°	3.26
4	C1-C2-N4-C5 -175°; C2-N4-C5-C6 50°; N4-C5-C6-O7 -148°; C5-C6-C8-N9 25°	7.71
5	C1-C2-N4-C5 -1°; C2-N4-C5-C6 -179°; N4-C5-C6-O7 1°; C5-C6-C8-N9 179°	17.41